## Reaction energies (computed, isolated molecules, 298.15 K, machine-learned potential, ±0.6 kcal/mol)

| reaction | ΔH (kcal/mol) | ΔG (kcal/mol) | log10 K |
| --- | --- | --- | --- |
| BrC1COC(C2CC2)C1 + ClCl → ClC1(C2CC(Br)CO2)CC1 + Cl | -30.3 | -29.1 | 21.4 |
| BrC1COC(C2CC2)C1 + [H][H] → CC(C)C1CC(Br)CO1 | -37.8 | -29.4 | 21.6 |
| BrC1COC(C2CC2)C1 + N → NC1COC(C2CC2)C1 + Br | 4.4 | 4.9 | -3.6 |
| BrC1COC(C2CC2)C1 + [H][H] → CCCC1CC(Br)CO1 | -36.2 | -28.6 | 20.9 |